Conformers, computed (isolated molecules, atoms numbered as in the SMILES, hydrogens last, machine-learned potential, ±0.4 kJ/mol)

CO[C@@H]1C[C@H](C(F)(F)F)CO1

conformer,shape,relative energy (kJ/mol)
1,C1-O2-C3-C4 -178°; C4-C5-C6-F7 -176°,0.0
2,C1-O2-C3-C4 -179°; C4-C5-C6-F7 -56°,0.0
3,C1-O2-C3-C4 -81°; C4-C5-C6-F7 -55°,13.9
4,C1-O2-C3-C4 69°; C4-C5-C6-F7 64°,15.3
5,C1-O2-C3-C4 65°; C4-C5-C6-F7 61°,18.3

CO[C@@H](Cl)CCN

conformer,shape,relative energy (kJ/mol)
1,C1-O2-C3-Cl4 71°; O2-C3-C5-C6 66°; C3-C5-C6-N7 63°; C5-C6-N7-H16 -173°,0.0
2,C1-O2-C3-Cl4 69°; O2-C3-C5-C6 173°; C3-C5-C6-N7 -62°; C5-C6-N7-H16 -74°,0.7
3,C1-O2-C3-Cl4 69°; O2-C3-C5-C6 -54°; C3-C5-C6-N7 79°; C5-C6-N7-H16 178°; hydrogen bond N7-H···O2 2.25 Å,4.4
4,C1-O2-C3-Cl4 68°; O2-C3-C5-C6 62°; C3-C5-C6-N7 -78°; C5-C6-N7-H16 49°; hydrogen bond N7-H···O2 2.27 Å,4.8
5,C1-O2-C3-Cl4 70°; O2-C3-C5-C6 64°; C3-C5-C6-N7 179°; C5-C6-N7-H16 61°,5.2

NC(=O)CC(=O)c1cccc(N)c1

conformer,shape,relative energy (kJ/mol)
1,H14-N1-C2-O3 8°; N1-C2-C4-C5 62°; C2-C4-C5-O6 -90°; C4-C5-C7-C8 169°; C10-C11-N12-H21 159°,0.0
2,H14-N1-C2-O3 -8°; N1-C2-C4-C5 -59°; C2-C4-C5-O6 86°; C4-C5-C7-C8 14°; C10-C11-N12-H21 -28°,0.9
3,H14-N1-C2-O3 178°; N1-C2-C4-C5 1°; C2-C4-C5-O6 1°; C4-C5-C7-C8 -1°; C10-C11-N12-H21 158°; hydrogen bond N1-H···O6 1.92 Å,1.8

O=S(=O)(Nc1cnn[nH]1)c1cn[nH]n1

conformer,shape,relative energy (kJ/mol)
1,O1-S2-N4-C5 53°; S2-N4-C5-C6 125°; O1-S2-C10-C11 10°,0.0
2,O1-S2-N4-C5 -176°; S2-N4-C5-C6 135°; O1-S2-C10-C11 10°; hydrogen bond N9-H···O3 2.27 Å,1.7
3,O1-S2-N4-C5 -163°; S2-N4-C5-C6 126°; O1-S2-C10-C11 16°; hydrogen bond N9-H···N14 2.14 Å,7.2
4,O1-S2-N4-C5 -173°; S2-N4-C5-C6 -86°; O1-S2-C10-C11 -104°,10.8
5,O1-S2-N4-C5 96°; S2-N4-C5-C6 -139°; O1-S2-C10-C11 -137°; hydrogen bond N9-H···O3 2.21 Å,20.2

CN(C)/N=C/C=C/c1ccc(C(F)(F)F)cc1

conformer,shape,relative energy (kJ/mol)
1,C1-N2-N4-C5 -155°; N4-C5-C6-C7 178°; C6-C7-C8-C9 166°; C10-C11-C12-F13 84°,0.0
2,C1-N2-N4-C5 154°; N4-C5-C6-C7 -8°; C6-C7-C8-C9 -179°; C10-C11-C12-F13 118°,11.5
3,C1-N2-N4-C5 17°; N4-C5-C6-C7 -6°; C6-C7-C8-C9 173°; C10-C11-C12-F13 -57°,11.9

CN(C)/N=C\C=C\c1ccc(C(F)(F)F)cc1

conformer,shape,relative energy (kJ/mol)
1,C1-N2-N4-C5 -81°; N4-C5-C6-C7 173°; C6-C7-C8-C9 178°; C10-C11-C12-F13 26°,0.0
2,C1-N2-N4-C5 162°; N4-C5-C6-C7 172°; C6-C7-C8-C9 -11°; C10-C11-C12-F13 -160°,0.1
3,C1-N2-N4-C5 -80°; N4-C5-C6-C7 173°; C6-C7-C8-C9 1°; C10-C11-C12-F13 -139°,0.2
4,C1-N2-N4-C5 81°; N4-C5-C6-C7 -174°; C6-C7-C8-C9 1°; C10-C11-C12-F13 -18°,0.2